Computed conformers of COc1ccc(C/C=C/Oc2ccccc2)cc1 (isolated molecules, atoms numbered as in the SMILES, hydrogens last, ±0.1 kcal/mol):

conformer: shape | ΔE (kcal/mol)
1: C1-O2-C3-C4 179°; C5-C6-C7-C8 -84°; C6-C7-C8-C9 -6°; C8-C9-O10-C11 -150°; C9-O10-C11-C12 22° | 0.00
2: C1-O2-C3-C4 -179°; C5-C6-C7-C8 -90°; C6-C7-C8-C9 4°; C8-C9-O10-C11 149°; C9-O10-C11-C12 -23° | 0.09
3: C1-O2-C3-C4 0°; C5-C6-C7-C8 -39°; C6-C7-C8-C9 122°; C8-C9-O10-C11 148°; C9-O10-C11-C12 161° | 0.46
4: C1-O2-C3-C4 0°; C5-C6-C7-C8 -57°; C6-C7-C8-C9 119°; C8-C9-O10-C11 143°; C9-O10-C11-C12 -24° | 0.49
5: C1-O2-C3-C4 0°; C5-C6-C7-C8 -121°; C6-C7-C8-C9 -117°; C8-C9-O10-C11 -2°; C9-O10-C11-C12 -83° | 0.99